Bond dissociation enthalpies (calculated, isolated molecules, 298.15 K, ±2 kJ/mol)

COC(=O)COC(=O)NCC(F)(F)F

| bond | radicals formed | bond dissociation enthalpy (kJ/mol) |
| --- | --- | --- |
| C-F | COC(=O)COC(=O)NC[C](F)F + fluorine atom ([F]) | 536 |
| N-H | COC(=O)COC(=O)[N]CC(F)(F)F + hydrogen atom ([H]) | 457 |
| C-N | COC(=O)CO[C]=O + [NH]CC(F)(F)F | 436 |
| C-O | COC(=O)C[O] + O=[C]NCC(F)(F)F | 429 |
| C-O | methoxy radical (C[O]) + O=[C]COC(=O)NCC(F)(F)F | 421 |
| C-H | [CH2]OC(=O)COC(=O)NCC(F)(F)F + hydrogen atom ([H]) | 418 |
| C-N | COC(=O)COC([NH])=O + [CH2]C(F)(F)F | 408 |
| C-H | COC(=O)COC(=O)N[CH]C(F)(F)F + hydrogen atom ([H]) | 399 |
| C-C | [CH2]NC(=O)OCC(=O)OC + F[C](F)F | 390 |
| C-H | COC(=O)[CH]OC(=O)NCC(F)(F)F + hydrogen atom ([H]) | 390 |
| C-C | CO[C]=O + [CH2]OC(=O)NCC(F)(F)F | 382 |
| C-O | methyl radical ([CH3]) + [O]C(=O)COC(=O)NCC(F)(F)F | 377 |
| C-O | [CH2]C(=O)OC + [O]C(=O)NCC(F)(F)F | 355 |

COC(=O)COC(=O)NCC1CC1

| bond | radicals formed | bond dissociation enthalpy (kJ/mol) |
| --- | --- | --- |
| C-H | COC(=O)COC(=O)NCC1[CH]C1 + hydrogen atom ([H]) | 457 |
| N-H | COC(=O)COC(=O)[N]CC1CC1 + hydrogen atom ([H]) | 451 |
| C-H | COC(=O)COC(=O)NC[C]1CC1 + hydrogen atom ([H]) | 448 |
| C-N | COC(=O)CO[C]=O + [NH]CC1CC1 | 434 |
| C-O | COC(=O)C[O] + O=[C]NCC1CC1 | 424 |
| C-O | methoxy radical (C[O]) + O=[C]COC(=O)NCC1CC1 | 420 |
| C-H | [CH2]OC(=O)COC(=O)NCC1CC1 + hydrogen atom ([H]) | 418 |
| C-N | COC(=O)COC([NH])=O + [CH2]C1CC1 | 395 |
| C-H | COC(=O)COC(=O)N[CH]C1CC1 + hydrogen atom ([H]) | 392 |
| C-C | [CH2]NC(=O)OCC(=O)OC + [CH]1CC1 | 391 |
| C-H | COC(=O)[CH]OC(=O)NCC1CC1 + hydrogen atom ([H]) | 386 |
| C-C | CO[C]=O + [CH2]OC(=O)NCC1CC1 | 381 |
| C-O | methyl radical ([CH3]) + [O]C(=O)COC(=O)NCC1CC1 | 373 |
| C-O | [CH2]C(=O)OC + [O]C(=O)NCC1CC1 | 348 |

COC(=O)COC(=O)NCC=O

| bond | radicals formed | bond dissociation enthalpy (kJ/mol) |
| --- | --- | --- |
| N-H | COC(=O)COC(=O)[N]CC=O + hydrogen atom ([H]) | 460 |
| C-N | COC(=O)CO[C]=O + [NH]CC=O | 432 |
| C-O | COC(=O)C[O] + O=[C]NCC=O | 422 |
| C-O | methoxy radical (C[O]) + O=[C]COC(=O)NCC=O | 417 |
| C-H | [CH2]OC(=O)COC(=O)NCC=O + hydrogen atom ([H]) | 415 |
| C-H | COC(=O)[CH]OC(=O)NCC=O + hydrogen atom ([H]) | 384 |
| C-H | COC(=O)COC(=O)NC[C]=O + hydrogen atom ([H]) | 378 |
| C-C | CO[C]=O + [CH2]OC(=O)NCC=O | 378 |
| C-N | COC(=O)COC([NH])=O + [CH2]C=O | 373 |
| C-O | methyl radical ([CH3]) + [O]C(=O)COC(=O)NCC=O | 371 |
| C-O | [CH2]C(=O)OC + [O]C(=O)NCC=O | 348 |
| C-H | COC(=O)COC(=O)N[CH]C=O + hydrogen atom ([H]) | 331 |
| C-C | [CH2]NC(=O)OCC(=O)OC + formyl radical ([CH]=O) | 323 |